Computed geometry (gas phase, Å, at the energy minimum)

15
C7H6N2
H 2.491 0.070 -0.567
N -1.824 -0.255 0.898
H -1.593 -1.069 1.443
N -0.246 1.499 -1.898
C 1.035 1.159 -1.710
C 0.867 -1.060 1.272
C 1.121 -1.806 2.188
H -2.176 1.305 -1.219
C -0.842 0.165 0.021
H 1.371 -2.454 2.991
C -1.145 1.013 -1.052
C 1.448 0.327 -0.685
C 0.502 -0.188 0.204
H 1.749 1.569 -2.411
H -2.758 -0.275 0.525
SMILES: C#Cc1ccncc1N